Computed conformers (isolated molecules, atoms numbered as in the SMILES, hydrogens last, machine-learned potential, ±0.4 kJ/mol)

O=C(OCS)[C@@H](O)[N+](=O)[O-]:

| conformer | shape | energy above the lowest (kJ/mol) |
| --- | --- | --- |
| 1 | O1-C2-O3-C4 -1°; C2-O3-C4-S5 78°; O3-C4-S5-H13 -81°; O1-C2-C6-O7 -8°; C2-C6-O7-H15 26°; hydrogen bond O7-H···O1 2.16 Å | 0.0 |
| 2 | O1-C2-O3-C4 -1°; C2-O3-C4-S5 -78°; O3-C4-S5-H13 80°; O1-C2-C6-O7 115°; C2-C6-O7-H15 65° | 6.5 |
| 3 | O1-C2-O3-C4 3°; C2-O3-C4-S5 77°; O3-C4-S5-H13 -81°; O1-C2-C6-O7 128°; C2-C6-O7-H15 68° | 7.4 |
| 4 | O1-C2-O3-C4 -3°; C2-O3-C4-S5 175°; O3-C4-S5-H13 73°; O1-C2-C6-O7 -9°; C2-C6-O7-H15 25°; hydrogen bond O7-H···O1 2.15 Å | 8.3 |
| 5 | O1-C2-O3-C4 0°; C2-O3-C4-S5 -173°; O3-C4-S5-H13 77°; O1-C2-C6-O7 146°; C2-C6-O7-H15 55° | 16.7 |

O=C(OCS)[C@@H](O)c1ccccc1:

| conformer | shape | energy above the lowest (kJ/mol) |
| --- | --- | --- |
| 1 | O1-C2-O3-C4 -1°; C2-O3-C4-S5 78°; O3-C4-S5-H16 -80°; O1-C2-C6-O7 -8°; C2-C6-O7-H18 3°; hydrogen bond O7-H···O1 2.04 Å | 0.0 |
| 2 | O1-C2-O3-C4 -5°; C2-O3-C4-S5 -77°; O3-C4-S5-H16 80°; O1-C2-C6-O7 -16°; C2-C6-O7-H18 11°; hydrogen bond O7-H···O1 2.06 Å | 0.2 |
| 3 | O1-C2-O3-C4 -8°; C2-O3-C4-S5 -78°; O3-C4-S5-H16 -74°; O1-C2-C6-O7 -14°; C2-C6-O7-H18 10°; hydrogen bond O7-H···O1 2.05 Å | 3.1 |
| 4 | O1-C2-O3-C4 -3°; C2-O3-C4-S5 -172°; O3-C4-S5-H16 -76°; O1-C2-C6-O7 -13°; C2-C6-O7-H18 10°; hydrogen bond O7-H···O1 2.05 Å | 8.5 |